**Geometry and vibrations, computed (gas phase, Å, at the energy minimum)**

COc1ccc(O)c(S(=O)(=O)N[C@H]2CCC[C@@H]2NO)c1O, C12H18N2O6S

Frequencies (harmonic, cm-1): 18, 26, 31, 51, 64, 104, 125, 131, 152, 165, 175, 223, 240, 251, 267, 278, 297, 316, 327, 339, 351, 376, 398, 420, 432, 449, 479, 493, 501, 544, 551, 574, 576, 630, 636, 659, 683, 696, 716, 749, 760, 820, 861, 863, 870, 891, 903, 934, 935, 946, 967, 1018, 1028, 1042, 1073, 1084, 1101, 1125, 1153, 1156, 1183, 1185, 1207, 1210, 1221, 1239, 1249, 1258, 1289, 1296, 1310, 1323, 1325, 1342, 1350, 1353, 1355, 1379, 1380, 1426, 1446, 1459, 1485, 1486, 1487, 1496, 1505, 1511, 1514, 1520, 1534, 1642, 1684, 3000, 3027, 3039, 3046, 3054, 3059, 3097, 3108, 3117, 3135, 3164, 3208, 3221, 3478, 3534, 3581, 3758, 3818
Zero-point energy: 197.4 kcal/mol
Entropy at 298.15 K (vibrations below 60 cm^-1 counted as 60): 608.1 J/(mol K)
Rotational constants (GHz): 0.398, 0.251, 0.197

39
C12H18N2O6S
H 0.2772 -1.0100 -5.3847
N 2.1650 -1.1511 0.6162
H 0.4795 0.5209 1.1733
O -3.4651 0.1195 0.6742
C 0.2692 -0.0932 -4.8059
H -0.4267 0.4319 3.7207
H 2.5104 -1.8633 2.9055
O -0.4290 -0.3874 -3.6107
O -1.6155 -1.0116 -1.3738
H 0.4068 -2.2807 0.8237
O -2.0186 1.6872 1.9404
C -0.0880 1.9292 -2.8591
H 1.2937 0.2140 -4.5916
H 0.9975 -1.5832 4.7890
H -0.3945 -2.0523 3.8136
O 1.7074 -0.9064 -0.7275
H 0.0832 3.8745 -1.9499
C -1.3926 1.1943 -0.5017
O -1.0401 3.4727 0.2749
C -1.1985 0.2668 -1.5272
C -0.9143 2.5126 -0.6596
C 1.4773 -2.1742 2.7307
C 0.3872 -0.1235 3.2622
H -0.2384 0.6907 -5.3694
H 1.4482 -3.2620 2.7212
H -1.3255 -1.4926 -2.1590
H 1.3124 0.4412 3.3952
H -1.4218 -1.3938 0.8626
S -2.1756 0.6312 0.9759
H 1.9443 0.0131 -0.8726
H 2.7731 -1.9572 0.5097
C 1.0068 -1.5664 1.3985
H -1.4459 3.0799 1.0672
H 0.4163 2.2301 -3.7649
C 0.1533 -0.3352 1.7677
N -1.2689 -0.6157 1.4941
C -0.2709 2.8606 -1.8416
C 0.5704 -1.5431 3.7892
C -0.5491 0.6325 -2.7065

COc1ccc(OC(=O)[C@]2(N)NCS[C@H]3CCCC[C@H]32)cn1, C15H21N3O3S

Frequencies (harmonic, cm-1): 16, 25, 45, 56, 90, 104, 117, 133, 166, 176, 196, 209, 231, 244, 268, 278, 305, 323, 341, 355, 370, 382, 394, 422, 430, 447, 468, 490, 504, 539, 558, 602, 611, 641, 688, 714, 737, 756, 778, 779, 803, 821, 843, 858, 865, 866, 894, 912, 918, 936, 942, 968, 977, 983, 1025, 1034, 1060, 1068, 1074, 1090, 1107, 1115, 1135, 1156, 1166, 1176, 1186, 1208, 1215, 1235, 1240, 1244, 1276, 1288, 1291, 1305, 1308, 1319, 1337, 1341, 1350, 1355, 1358, 1375, 1393, 1396, 1408, 1421, 1474, 1485, 1491, 1492, 1494, 1495, 1503, 1507, 1510, 1531, 1627, 1658, 1662, 1792, 2984, 3016, 3020, 3038, 3042, 3049, 3052, 3056, 3076, 3077, 3087, 3102, 3115, 3135, 3170, 3184, 3210, 3225, 3490, 3495, 3579
Zero-point energy: 225.2 kcal/mol
Entropy at 298.15 K (vibrations below 60 cm^-1 counted as 60): 607.1 J/(mol K)
Rotational constants (GHz): 0.530, 0.132, 0.124

43
C15H21N3O3S
H 3.7601 -3.4548 -1.6170
H 2.1915 -2.3753 2.2369
C 1.8081 -2.5423 -1.6745
C -0.8121 2.0517 0.1396
H 1.2823 -3.4979 -1.6738
H -1.4911 2.7877 -1.7670
C 0.8968 -1.8854 0.5885
H 0.3850 -1.0872 1.1309
H 2.7900 -1.1077 1.1742
C 0.9918 -1.5087 -0.8977
C 3.1963 -2.7056 -1.0597
H -0.2392 1.6016 2.1467
C -1.0946 -0.0069 -0.9313
C -1.8750 4.1527 -0.1550
H -2.2688 -3.6053 -0.0138
H -1.0125 5.6686 3.4223
C -1.4050 2.9857 -0.7091
C -0.7064 2.3173 1.4830
C 2.2861 -2.0789 1.1910
N -1.2482 -2.4211 -1.3846
H 4.1202 -3.1482 0.8423
C 3.1194 -3.0907 0.4124
H -2.3480 4.9210 -0.7468
C -1.7286 4.3338 1.2305
S -0.0849 -3.3946 0.8428
H -2.5685 4.8694 3.6856
H 2.6731 -4.0831 0.5058
O -2.2785 0.1701 -1.0364
C -2.0631 5.6636 3.1412
H -2.5199 6.6237 3.3545
C -0.3895 -1.2501 -1.5215
H 1.9203 -2.2203 -2.7102
H -1.9736 -1.9617 0.5724
H -1.1483 -0.6470 -3.3037
O -2.2087 5.4843 1.7345
H 0.0976 -1.6865 -3.4350
C -1.5493 -2.7898 -0.0080
N -0.2394 -0.8824 -2.9209
H -2.1241 -2.2096 -1.8515
H 3.7422 -1.7616 -1.1559
N -1.1599 3.4563 2.0330
H 1.5274 -0.5570 -0.9463
O -0.2511 0.8721 -0.3483

COc1ccc(OC(=O)[C@]2(N)NCS[C@H]3CCCC[C@@H]32)cn1, C15H21N3O3S

Frequencies (harmonic, cm-1): 9, 21, 40, 56, 81, 97, 106, 135, 173, 184, 192, 210, 235, 247, 255, 267, 296, 324, 346, 360, 373, 380, 393, 418, 436, 445, 455, 478, 493, 521, 541, 566, 627, 633, 648, 706, 755, 763, 769, 792, 804, 834, 847, 861, 865, 874, 887, 902, 920, 942, 947, 973, 979, 981, 1034, 1054, 1063, 1068, 1070, 1086, 1118, 1134, 1139, 1143, 1154, 1186, 1200, 1208, 1223, 1234, 1241, 1260, 1264, 1288, 1293, 1300, 1307, 1315, 1326, 1328, 1349, 1360, 1374, 1380, 1381, 1393, 1396, 1420, 1473, 1476, 1483, 1491, 1495, 1495, 1498, 1507, 1510, 1531, 1627, 1657, 1662, 1798, 3009, 3021, 3024, 3028, 3028, 3056, 3056, 3069, 3079, 3081, 3086, 3090, 3134, 3154, 3170, 3184, 3209, 3225, 3507, 3514, 3605
Zero-point energy: 225.3 kcal/mol
Entropy at 298.15 K (vibrations below 60 cm^-1 counted as 60): 610.2 J/(mol K)
Rotational constants (GHz): 0.515, 0.132, 0.121

43
C15H21N3O3S
H -1.6544 0.6104 -4.4872
C -1.7513 -1.1331 -0.0913
H -2.4930 -0.0726 1.4860
H 1.8295 -2.5863 1.6989
C -1.5742 -0.2809 -2.5352
C 1.2955 -0.5111 1.9077
C -0.2499 -1.0302 0.2319
O 0.6397 -1.2239 -0.5510
O 5.0551 0.1137 3.2335
H 4.7971 1.8142 4.3977
C -1.6183 2.1907 -3.0073
H -0.5757 1.3824 -0.5776
O -0.0346 -0.6651 1.5234
C 2.1613 -1.6007 1.9902
H -2.3737 -1.6687 1.7520
N -1.9888 -2.5115 -0.5255
H -0.5262 2.2515 -3.0109
H -3.2246 2.4788 -1.6084
H -3.2063 -0.0571 -1.1794
C 5.4169 1.4476 3.5825
C 3.4396 -1.3768 2.4444
H 5.3059 2.1128 2.7295
H -1.9823 2.9564 -3.6933
H -0.4822 -0.2919 -2.5133
C 1.7327 0.7386 2.2736
H -1.7905 3.4234 -1.2395
C -2.1131 -0.0333 -1.1227
C -2.0479 0.8109 -3.4896
C -1.6690 1.3552 -0.6437
H -2.9949 -2.6349 -0.4940
H 6.4554 1.3894 3.8891
S -2.1313 -1.8747 -3.1936
H 4.1653 -2.1698 2.5350
H -3.1391 0.7683 -3.5587
C -1.4930 -2.8905 -1.8289
H -2.0540 1.5582 0.3576
H 1.0664 1.5890 2.2139
N -2.6228 -0.9769 1.0556
C -2.1314 2.4511 -1.5975
H -1.8042 -3.9117 -2.0353
N 2.9789 0.9674 2.7214
H -0.4086 -2.8439 -1.8363
C 3.7959 -0.0642 2.7967

COc1ccc(OC(=O)[C@]2(N)NCS[C@@H]3CCCC[C@H]32)cn1, C15H21N3O3S

Frequencies (harmonic, cm-1): 18, 20, 38, 46, 54, 81, 98, 115, 122, 151, 179, 209, 219, 238, 246, 272, 290, 302, 329, 351, 358, 377, 383, 408, 434, 451, 478, 499, 510, 540, 544, 554, 600, 642, 700, 714, 731, 754, 776, 789, 806, 835, 846, 859, 868, 882, 891, 909, 923, 943, 948, 971, 978, 981, 1028, 1035, 1064, 1068, 1073, 1096, 1118, 1124, 1136, 1146, 1152, 1186, 1203, 1208, 1228, 1231, 1238, 1250, 1265, 1287, 1290, 1302, 1307, 1317, 1328, 1338, 1349, 1356, 1370, 1377, 1377, 1392, 1401, 1421, 1469, 1473, 1489, 1493, 1495, 1504, 1505, 1510, 1514, 1532, 1627, 1656, 1662, 1815, 3025, 3033, 3035, 3041, 3041, 3056, 3068, 3081, 3083, 3086, 3092, 3098, 3134, 3149, 3170, 3184, 3209, 3225, 3505, 3526, 3595
Zero-point energy: 225.2 kcal/mol
Entropy at 298.15 K (vibrations below 60 cm^-1 counted as 60): 622.9 J/(mol K)
Rotational constants (GHz): 0.529, 0.126, 0.116

43
C15H21N3O3S
H 6.4335 -3.8700 -2.3700
C 2.5761 -1.2072 -0.5410
C -2.6932 -1.0191 2.3571
H 4.9474 -4.1397 -1.4172
H -3.2569 1.6182 3.7038
H 2.3042 -1.3099 0.5012
N 3.6136 -1.9400 -0.9784
H -3.7378 -0.7348 2.2086
H -1.0426 -0.4307 3.5804
C 5.6392 -3.3952 -1.8047
C -1.3918 1.1420 -0.5551
C -1.7251 3.5159 -0.1574
S -1.8068 3.3812 1.6508
H -3.3666 1.5920 1.3759
H 3.6335 -0.9276 -4.1816
O -0.6786 -0.6111 -2.0844
H -0.9943 -1.3782 1.0862
H 1.6962 0.4454 -3.3501
C -2.3483 1.6506 1.7606
C -1.8919 -0.7551 1.0815
C 3.9522 -1.8185 -2.2466
O 4.9842 -2.5319 -2.7308
H -2.4752 -1.0789 0.2192
H -2.7290 3.4641 -0.5674
C 3.2981 -0.9720 -3.1571
O 0.8656 0.4256 -0.8011
C 2.2402 -0.2225 -2.6987
C -2.3185 1.2890 3.2564
H -2.6314 1.4317 -2.1022
C -2.1102 -0.2100 3.5036
C -1.4557 0.7237 0.9373
H 6.0480 -2.8283 -0.9714
H 0.0444 2.5690 -0.4330
N -0.9035 2.5015 -0.7838
H -2.9893 0.1017 -1.2540
C 1.8799 -0.3501 -1.3581
H -1.5219 1.8542 3.7441
H -0.4404 0.8311 1.3289
N -2.7041 1.0665 -1.1596
C -0.3964 0.2108 -1.2601
H -2.5575 -0.4930 4.4560
H -2.6856 -2.0858 2.5811
H -1.3038 4.4957 -0.3692